Calculated geometry (isolated molecules, Å, at the energy minimum):

**C=C(C)[C@@H](O)[C@@H](C)O, C6H12O2**

Rotational constants (GHz): 2.807, 1.499, 1.266

20
C=C(C)[C@@H](O)[C@@H](C)O
H -2.245 1.237 -0.592
O -1.330 1.316 -0.867
H 2.506 -0.905 -1.486
C -0.654 0.102 -0.517
H 1.222 1.095 -0.732
C -1.195 -1.157 1.527
H 1.764 -1.180 0.099
H 1.046 -1.889 -1.355
O 0.563 0.407 -2.560
C 0.719 0.222 -1.163
H -1.682 -1.906 0.917
H -1.187 -1.313 2.597
C 1.561 -1.015 -0.958
H -0.088 0.803 2.852
H -0.098 1.097 -2.669
H 1.137 0.984 1.593
H -1.163 -0.750 -0.980
C -0.620 -0.085 0.976
C 0.063 0.974 1.789
H -0.318 1.961 1.531

**C=C(C)[C@@H](O)[C@H](C)O, C6H12O2**

Rotational constants (GHz): 2.486, 1.673, 1.485

20
C=C(C)[C@@H](O)[C@H](C)O
H 0.958 -0.125 2.221
H -1.839 -1.795 -0.164
H -0.404 1.516 -2.651
C -0.172 -1.093 1.001
C -1.647 -1.131 0.678
C 0.680 -0.655 -0.190
H 0.081 2.758 -0.689
H -2.007 -0.136 0.422
H 0.628 -1.455 -0.935
C 0.262 0.633 -0.853
H -2.202 -1.490 1.542
H -0.449 1.864 0.752
H 0.172 -2.099 1.266
H -0.106 -0.308 -2.707
O 2.009 -0.566 0.332
H 1.257 2.041 0.424
O 0.009 -0.229 2.109
C 0.286 1.901 -0.051
C -0.099 0.613 -2.139
H 2.583 -0.245 -0.366

**C=C(C)[C@@H](O)[C@@H](O)CCC(C)=O, C9H16O3**

Rotational constants (GHz): 1.755, 0.550, 0.526

28
C=C(C)[C@@H](O)[C@@H](O)CCC(C)=O
C 1.367 0.894 2.895
C 2.907 0.820 0.944
C -1.025 -1.137 -2.034
H 2.269 0.709 3.472
H -2.227 -1.540 -0.324
O -1.650 0.997 -0.277
H -1.108 0.587 1.617
H 3.717 0.516 1.592
H -0.961 -2.710 -0.647
H -2.989 -0.764 -2.713
C 0.544 1.479 0.558
H 0.939 0.822 -1.249
C -0.247 -0.937 0.347
O 0.897 1.679 -0.798
C -1.182 -1.638 -0.618
H -1.170 1.474 -0.965
H -0.214 -1.482 1.290
H 0.764 -0.978 -0.062
H 0.891 1.798 3.280
C -2.158 -1.419 -2.978
C 1.688 1.040 1.436
H 3.117 0.959 -0.106
H -1.855 -1.226 -4.002
H 0.201 2.458 0.909
H 0.675 0.069 3.073
C -0.660 0.527 0.626
H -2.505 -2.445 -2.868
O -0.025 -0.549 -2.398

**C=C(C)[C@@H](O)[C@@H](O)COc1ccccc1, C12H16O3**

Rotational constants (GHz): 1.211, 0.278, 0.256

31
C=C(C)[C@@H](O)[C@@H](O)COc1ccccc1
C 2.452 -3.676 1.339
H -3.186 1.653 -2.512
C -3.076 1.373 -1.463
H 0.678 0.866 0.418
H 1.730 0.264 -2.094
C -2.234 2.871 0.336
C 1.326 -2.267 2.921
H 3.054 -4.546 1.118
C -0.682 2.240 -1.491
C 2.100 -3.387 2.657
O 1.216 1.067 -2.226
C -0.044 0.856 -1.605
H -0.665 0.215 -2.238
H -0.843 2.593 -2.518
H -1.455 3.464 0.789
H 0.296 -0.565 2.121
O 0.196 3.114 -0.817
C 0.898 -1.430 1.891
C 1.258 -1.730 0.581
H -0.830 -0.052 0.184
H 1.058 2.980 -1.224
C 2.035 -2.855 0.305
H -2.832 0.309 -1.441
C -2.015 2.199 -0.794
O 0.893 -0.981 -0.500
H -4.034 1.508 -0.968
H 1.046 -2.031 3.938
H 2.427 -4.027 3.463
C 0.138 0.198 -0.256
H -3.204 2.841 0.811
H 2.297 -3.067 -0.722

**C=C(C)[C@@H](O)[C@H](O)COc1ccccc1, C12H16O3**

Rotational constants (GHz): 1.291, 0.265, 0.238

31
C=C(C)[C@@H](O)[C@H](O)COc1ccccc1
C 1.349 -2.053 0.952
H 1.694 2.082 -3.335
C 1.969 -3.248 1.317
C -0.410 2.616 -0.641
H 0.283 -0.111 -0.714
H -0.572 -4.711 3.000
O -1.406 1.917 1.359
C -1.013 1.905 -3.030
H 0.450 2.964 -0.059
O -0.670 -0.697 1.031
C 0.045 2.282 -2.036
H 2.080 2.631 -1.612
H -0.585 1.790 -4.023
H -1.683 -2.590 2.358
H -1.715 1.168 1.876
H 1.897 -1.322 0.379
H 0.881 0.652 0.782
O -1.389 3.638 -0.722
C -0.659 -2.788 2.076
H -1.787 2.670 -3.060
C 0.031 -1.828 1.336
H 1.780 -5.131 2.327
H 2.994 -3.420 1.017
H -1.875 1.052 -0.456
C -0.030 -3.970 2.429
C -0.009 0.293 0.257
C -1.001 1.418 0.092
H -1.498 0.966 -2.757
C 1.291 -4.208 2.051
H -1.785 3.702 0.152
C 1.342 2.331 -2.343

**C=C(C)[C@@H](O)[C@@H](O)C[S@](C)=O, C7H14O3S**

Rotational constants (GHz): 1.538, 0.550, 0.502

25
C=C(C)[C@@H](O)[C@@H](O)C[S@](C)=O
C -0.197 0.226 -1.036
H -2.290 0.028 -1.269
C -1.788 -0.921 0.560
C 0.871 0.399 0.040
C -1.630 -2.309 0.011
H 0.721 1.486 -2.186
O -1.875 1.441 0.173
H -2.251 -2.451 -0.875
H -1.619 2.100 -0.481
O 2.546 1.169 -1.851
H 0.778 -0.362 0.818
C -2.089 -0.683 1.836
H -2.206 0.327 2.200
O -0.201 1.324 -1.926
C 3.439 0.945 0.622
H 3.098 1.970 0.754
H 4.485 0.928 0.328
H 0.793 1.392 0.482
H 3.294 0.361 1.529
S 2.497 0.205 -0.709
C -1.603 0.195 -0.429
H -0.599 -2.508 -0.289
H -1.913 -3.051 0.753
H -2.238 -1.501 2.527
H -0.023 -0.709 -1.582